Reaction thermochemistry, computed (isolated molecules, 298.15 K, from a machine-learned potential, ±3 kJ/mol)

reaction: reaction enthalpy (kJ/mol), Gibbs energy of reaction (kJ/mol)
COC(=O)CC(=O)C=CCN + C → CC=CCN + COC(=O)CC=O: 46, 33
COC(=O)CC(=O)C=CCN + Br → COC(=O)CC(=O)C(Br)CCN: -60, -15
COC(=O)CC(=O)C=CCN + [H][H] → COC(=O)CC(O)C=CCN: -66, -29
COC(=O)CC(=O)C=CCN + C=CC=C → COC(=O)CC(=O)C1CC=CCC1CN: -162, -98
COC(=O)CC(=O)C=CCN + C#N → COC(=O)CC(O)(C#N)C=CCN: -47, 1
COC(=O)CC(=O)C=CCN + ClCl → COC(=O)C(Cl)C(=O)C=CCN + Cl: -99, -98
COC(=O)CC(=O)C=CCN + O → COC(=O)CC(=O)C(O)CCN: -49, 3
COC(=O)CC(=O)C=CCN + CN → CN=C(C=CCN)CC(=O)OC + O: -7, -2
COC(=O)CC(=O)C=CCN(C)C + CO → COC(=O)CC(O)(C=CCN(C)C)OC: -36, 20
COC(=O)CC(=O)C=CCN(C)C + O → COC(=O)CC(=O)C(O)CCN(C)C: -51, 1
COC(=O)CC(=O)C=CCN(C)C + Br → COC(=O)CC(=O)C(Br)CCN(C)C: -68, -18
COC(=O)CC(=O)C=CCN(C)C + O → CN(C)CC=CC(=O)CC(=O)O + CO: 21, 16
COC(=O)CC(=O)C=CCN(C)C + C → C=CC(=O)CC(=O)OC + CCN(C)C: 27, 17
COC(=O)CC(=O)C=CCN(C)C + CN → CN=C(C=CCN(C)C)CC(=O)OC + O: -3, 3
COC(=O)CC(=O)C=CCN(C)C + Cl → COC(=O)CC(=O)CC(Cl)CN(C)C: -67, -18
COC(=O)CC(=O)C=CCN(C)C + Cl → COC(=O)CC(=O)C(Cl)CCN(C)C: -61, -11
COC(=O)CC(=O)C=CCNC(C)=O + C → CC=CC(=O)CC(=O)OC + CNC(C)=O: 13, -3
COC(=O)CC(=O)C=CCNC(C)=O + Cl → COC(=O)CC(=O)CC(Cl)CNC(C)=O: -78, -30
COC(=O)CC(=O)C=CCNC(C)=O + [H][H] → COC(=O)CC(O)C=CCNC(C)=O: -67, -28
COC(=O)CC(=O)C=CCNC(C)=O + ClCl → COC(=O)CC(=O)C=CC(Cl)NC(C)=O + Cl: -124, -118
COC(=O)CC(=O)C=CCNC(C)=O + O → CC(=O)O + COC(=O)CC(=O)C=CCN: 21, 14
COC(=O)CC(=O)C=CCNC(C)=O + NO → COC(=O)CC(C=CCNC(C)=O)=NO + O: -53, -47
COC(=O)CC(=O)C=CCNC(C)=O + [H][H] → COC(=O)CC(=O)CCCNC(C)=O: -121, -87
COC(=O)CC(=O)C=CCNC(C)=O + BrBr → COC(=O)CC(=O)C(Br)C(Br)CNC(C)=O: -106, -56